# Bonds broken and formed (calculated, gas phase, 298.15 K, bond dissociation enthalpies in kJ/mol, from a machine-learned potential, ±2 kJ/mol)

Nc1ccc(COCC(F)(F)F)cc1 + [H][H] (hydrogen) -> FC(F)F (fluoroform) + COCc1ccc(N)cc1: ΔH -14.5 kJ/mol
  broken: C-C in Nc1ccc(COCC(F)(F)F)cc1 398.9, H-H in [H][H] (hydrogen) 435.4
  formed: C-H in FC(F)F (fluoroform) 446.1, C-H in COCc1ccc(N)cc1 402.7

O=C(O)CCOCCc1ccccc1 + ClCl (chlorine) -> Cl (hydrogen chloride) + O=C(O)CCOC(Cl)Cc1ccccc1: ΔH -150.5 kJ/mol
  broken: H-C in O=C(O)CCOCCc1ccccc1 396.5, Cl-Cl in ClCl (chlorine) 242.0
  formed: H-Cl in Cl (hydrogen chloride) 431.1, C-Cl in O=C(O)CCOC(Cl)Cc1ccccc1 357.9

O=C(O)COCBr + N (ammonia) -> NCC(=O)O (glycine) + OCBr: ΔH -2.6 kJ/mol
  broken: C-O in O=C(O)COCBr 333.2, N-H in N (ammonia) 448.6
  formed: C-N in NCC(=O)O (glycine) 344.9, O-H in OCBr 439.5